# Vibrations, calculated (isolated molecules, harmonic)

## CC(C)CC(=O)/C=C\CF, C8H13FO

Vibrational wavenumbers, cm⁻¹: 22, 52, 92, 101, 156, 202, 229, 263, 267, 327, 341, 351, 396, 427, 551, 568, 693, 756, 849, 887, 906, 934, 978, 979, 987, 1046, 1053, 1063, 1091, 1124, 1182, 1208, 1224, 1254, 1259, 1321, 1366, 1371, 1406, 1406, 1422, 1448, 1452, 1481, 1496, 1501, 1512, 1521, 1670, 1741, 3008, 3026, 3028, 3042, 3057, 3077, 3097, 3103, 3111, 3127, 3130, 3169, 3188
Zero-point energy: 515 kJ/mol
Entropy at 298.15 K (vibrations below 60 cm^-1 counted as 60): 442.1 J/(mol K)
Rotational constants (GHz): 3.882, 0.491, 0.460

## CC(C)CC(=O)/C=C/c1ccc(C#N)cc1, C14H15NO

Vibrational wavenumbers, cm⁻¹: 16, 29, 50, 54, 90, 125, 130, 143, 177, 206, 228, 259, 275, 287, 340, 376, 405, 420, 451, 462, 496, 536, 552, 571, 656, 682, 730, 759, 823, 845, 849, 857, 872, 910, 932, 942, 976, 981, 989, 991, 1015, 1038, 1079, 1123, 1130, 1178, 1197, 1208, 1223, 1229, 1256, 1294, 1317, 1327, 1342, 1353, 1371, 1406, 1410, 1422, 1442, 1451, 1495, 1501, 1512, 1521, 1546, 1604, 1656, 1670, 1754, 2280, 3004, 3025, 3028, 3038, 3056, 3096, 3103, 3112, 3132, 3159, 3175, 3190, 3198, 3212, 3214
Zero-point energy: 667 kJ/mol
Entropy at 298.15 K (vibrations below 60 cm^-1 counted as 60): 536.0 J/(mol K)
Rotational constants (GHz): 2.218, 0.151, 0.144